Isomers (computed, isolated molecules, 298.15 K):

**C15H30NP (±1.1 kJ/mol)**

isomer: relative enthalpy (kJ/mol)
- CP(C)CN[C@@]12CCC[C@@H]1[C@@H](C(C)(C)C)CC2: 0.0
- CP(C)CN[C@@]12CCC[C@@H]1[C@H](C(C)(C)C)CC2: 14.2
- CP(C)CN[C@@]12CCC[C@H]1[C@H](C(C)(C)C)CC2: 40.1
- CP(C)CN[C@@]12CCC[C@H]1[C@@H](C(C)(C)C)CC2: 58.1

**C18H25NO3S (±4 kJ/mol)**

- CCc1ccc(C(C)=O)c(CS[C@@]2(C(N)=O)CCCCCO2)c1: 0.0
- O=C(C[C@@](O)(c1ccccn1)[C@H]1OCCCS1)C1CCCCC1: 62.8
- O=C(OC1CCCC1)[C@@H]1CCSc2conc2[C@@H]2CCCC[C@@H]12: 134.9

**C14H26N2O (±1.1 kJ/mol)**

- CC(C)(C)[C@@H]1[C@H]2CCCC[C@@H]2NC[C@@H]1C(N)=O: 0.0
- CC(C)(C)[C@@H]1[C@H]2CCCC[C@H]2NC[C@@H]1C(N)=O: 14.3
- CC(C)(C)[C@@H]1[C@@H]2CCCC[C@@H]2NC[C@@H]1C(N)=O: 15.0
- CC(C)(C)[C@@H]1[C@H]2CCCC[C@@H]2NC[C@H]1C(N)=O: 16.4

**C13H10O (±3 kJ/mol)**

- C#Cc1cccc2ccc(CO)cc12: 0.0
- CC#Cc1ccc(-c2ccco2)cc1: 44.4
- C#CCc1ccc(-c2ccco2)cc1: 72.9

**C14H26BN5O3 (±1.4 kJ/mol)**

- CN[C@@H]1C[C@H](CC2(B(O)O)CCOCC2)[C@H]1N(C)c1nc[nH]n1: 0.0
- CN[C@@H]1C[C@@H](CC2(B(O)O)CCOCC2)[C@H]1N(C)c1nc[nH]n1: 2.7
- CN[C@@H]1C[C@@H](CC2(B(O)O)CCOCC2)[C@@H]1N(C)c1nc[nH]n1: 21.5
- CN[C@@H]1C[C@H](CC2(B(O)O)CCOCC2)[C@@H]1N(C)c1nc[nH]n1: 22.0

**CH3NO3 (±1 kJ/mol)**

- O=NOCO: 0.0
- O=[N+]([O-])CO: 7.7

**C7H8O (±0.8 kJ/mol)**

- CC#C/C=C\CC=O: 0.0
- CC#C/C=C/CC=O: 4.0

**C6H9FO (±1.5 kJ/mol)**

- C[C@@H]1CC[C@@H](F)C1=O: 0.0
- C=C[C@@H](F)CC(C)=O: 50.6
- OCC1=CCC[C@@H]1F: 50.9
- CCC(=O)/C=C/CF: 53.3
- C=C(C)CO/C=C\F: 167.4
- C#CCC[C@@H](O)CF: 168.4